Bond dissociation enthalpy by substituent (computed, isolated molecules, 298.15 K, ±0.5 kcal/mol)

substituent	molecule	product	bond dissociation enthalpy (kcal/mol)
trimethylsilyl	C[Si](C)(C)C(O)CCc1ccccc1	C[Si](C)(C)[CH]O + [CH2]Cc1ccccc1	81.4
H	OCCCc1ccccc1	[CH2]O + [CH2]Cc1ccccc1	87.2
methyl	CC(O)CCc1ccccc1	C[CH]O + [CH2]Cc1ccccc1	87.4
ethyl	CCC(O)CCc1ccccc1	CC[CH]O + [CH2]Cc1ccccc1	87.4
amino	NC(O)CCc1ccccc1	N[CH]O + [CH2]Cc1ccccc1	87.7
cyanomethyl	N#CCC(O)CCc1ccccc1	N#CC[CH]O + [CH2]Cc1ccccc1	89.2
methoxy	COC(O)CCc1ccccc1	CO[CH]O + [CH2]Cc1ccccc1	90.5
hydroxy	OC(O)CCc1ccccc1	O[CH]O + [CH2]Cc1ccccc1	92.0

substituent	molecule	product	bond dissociation enthalpy (kcal/mol)
H	CC(=O)NCC(N)=O	CC([NH])=O + [CH2]C(N)=O	94.1
cyclopropyl	NC(=O)CNC(=O)CC1CC1	[CH2]C(N)=O + [NH]C(=O)CC1CC1	94.4
hydroxy	NC(=O)CNC(=O)CO	[CH2]C(N)=O + [NH]C(=O)CO	94.7
vinyl	C=CCC(=O)NCC(N)=O	C=CCC([NH])=O + [CH2]C(N)=O	96.0
aminomethyl	NCCC(=O)NCC(N)=O	[NH]C(=O)CCN + [CH2]C(N)=O	96.2
formyl	NC(=O)CNC(=O)CC=O	[CH2]C(N)=O + [NH]C(=O)CC=O	96.4
carboxy	NC(=O)CNC(=O)CC(=O)O	[CH2]C(N)=O + [NH]C(=O)CC(=O)O	96.7
methoxycarbonyl	COC(=O)CC(=O)NCC(N)=O	COC(=O)CC([NH])=O + [CH2]C(N)=O	96.9

substituent	molecule	product	bond dissociation enthalpy (kcal/mol)
silyl	CCC([SiH3])CC=O	[CH2]C([SiH3])CC + [CH]=O	80.6
bromo	CCC(Br)CC=O	[CH2]C(Br)CC + [CH]=O	80.9
isopropyl	CCC(CC=O)C(C)C	[CH2]C(CC)C(C)C + [CH]=O	83.0
trifluoromethyl	CCC(CC=O)C(F)(F)F	[CH2]C(CC)C(F)(F)F + [CH]=O	83.4
H	CCCCC=O	[CH2]CCC + [CH]=O	83.7
2-furyl	CCC(CC=O)c1ccco1	[CH2]C(CC)c1ccco1 + [CH]=O	84.6
carbamoyl	CCC(CC=O)C(N)=O	[CH2]C(CC)C(N)=O + [CH]=O	86.2